**Conformers, computed (gas phase, atoms numbered as in the SMILES, hydrogens last, machine-learned potential, ±0.1 kcal/mol)**

**C[C@]1(C[C@H](/C=N\O)[C@@H](c2ncno2)[N+](=O)[O-])CCOC1**

| conformer | shape | energy above the lowest (kcal/mol) |
| --- | --- | --- |
| 1 | C1-C2-C3-C4 51°; C2-C3-C4-C5 -83°; C3-C4-C5-N6 162°; C5-N6-O7-H28 -179°; C3-C4-C8-C9 -77° | 0.00 |
| 2 | C1-C2-C3-C4 -52°; C2-C3-C4-C5 -61°; C3-C4-C5-N6 -69°; C5-N6-O7-H28 -177°; C3-C4-C8-C9 177° | 1.12 |
| 3 | C1-C2-C3-C4 60°; C2-C3-C4-C5 -86°; C3-C4-C5-N6 140°; C5-N6-O7-H28 178°; C3-C4-C8-C9 64° | 1.53 |
| 4 | C1-C2-C3-C4 -57°; C2-C3-C4-C5 -76°; C3-C4-C5-N6 113°; C5-N6-O7-H28 177°; C3-C4-C8-C9 -178° | 1.68 |
| 5 | C1-C2-C3-C4 58°; C2-C3-C4-C5 -84°; C3-C4-C5-N6 -66°; C5-N6-O7-H28 -178°; C3-C4-C8-C9 176° | 1.97 |

**CC(=O)Oc1ccccc1Cc1ccccc1**

| conformer | shape | energy above the lowest (kcal/mol) |
| --- | --- | --- |
| 1 | C1-C2-O4-C5 169°; C2-O4-C5-C6 65°; C9-C10-C11-C12 -120°; C10-C11-C12-C13 -152° | 0.00 |
| 2 | C1-C2-O4-C5 -178°; C2-O4-C5-C6 -117°; C9-C10-C11-C12 -130°; C10-C11-C12-C13 -139° | 0.57 |
| 3 | C1-C2-O4-C5 179°; C2-O4-C5-C6 100°; C9-C10-C11-C12 -50°; C10-C11-C12-C13 -56° | 1.40 |
| 4 | C1-C2-O4-C5 180°; C2-O4-C5-C6 74°; C9-C10-C11-C12 -73°; C10-C11-C12-C13 -41° | 1.59 |